# Computed geometry (gas phase, Å, at the energy minimum)

## CC(=O)C/C=C\C=C\N, C7H11NO

20
CC(=O)C/C=C\C=C\N
C -2.85 -0.69 -0.68
C -1.95 0.19 0.16
O -1.83 1.37 -0.06
C -1.18 -0.50 1.27
C -0.11 -1.40 0.71
C 1.04 -0.95 0.18
C 1.42 0.44 0.05
C 2.60 0.80 -0.48
N 3.07 2.10 -0.58
H -3.26 -0.12 -1.51
H -3.66 -1.07 -0.06
H -2.29 -1.55 -1.05
H -0.75 0.28 1.90
H -1.88 -1.09 1.87
H -0.28 -2.47 0.74
H 1.76 -1.68 -0.19
H 0.72 1.21 0.36
H 3.31 0.04 -0.81
H 3.72 2.27 -1.33
H 2.37 2.82 -0.51

Rotational constants (GHz): 2.817, 0.825, 0.706

## O/N=C/[C@]1(O)[C@H]2CCC[C@]21C(F)F, C8H11F2NO2

24
O/N=C/[C@]1(O)[C@H]2CCC[C@]21C(F)F
O 1.93 3.58 1.11
N 1.54 2.60 0.20
C 0.75 1.76 0.73
C 0.24 0.68 -0.14
O 0.66 0.78 -1.46
C -1.15 0.16 0.14
C -1.92 -0.44 -1.01
C -0.98 -1.46 -1.67
C 0.07 -1.83 -0.61
C 0.05 -0.72 0.42
C 0.48 -1.10 1.80
F 0.05 -0.21 2.74
F 1.84 -1.14 1.89
H 2.51 4.14 0.59
H 0.45 1.83 1.77
H 1.29 1.52 -1.48
H -1.68 0.62 0.96
H -2.26 0.32 -1.72
H -2.81 -0.93 -0.61
H -0.49 -1.01 -2.53
H -1.52 -2.34 -2.02
H 1.06 -1.96 -1.05
H -0.19 -2.77 -0.11
H 0.10 -2.08 2.09

Rotational constants (GHz): 1.024, 0.685, 0.507

## O/N=C/[C@]1(O)[C@@H]2CCC[C@@]21C(F)F, C8H11F2NO2

24
O/N=C/[C@]1(O)[C@@H]2CCC[C@@]21C(F)F
O -3.61 -0.24 0.40
N -2.30 -0.68 0.20
C -1.50 -0.11 1.02
C -0.07 -0.51 1.00
O 0.21 -1.52 1.94
C 1.06 0.45 0.86
C 0.80 1.86 0.35
C -0.07 1.69 -0.90
C 0.25 0.29 -1.46
C 0.75 -0.52 -0.27
C 1.64 -1.68 -0.52
F 2.72 -1.30 -1.26
F 0.98 -2.63 -1.26
H -4.10 -0.72 -0.27
H -1.86 0.60 1.76
H -0.34 -2.28 1.73
H 1.89 0.27 1.52
H 0.33 2.50 1.10
H 1.76 2.30 0.09
H 0.12 2.47 -1.64
H -1.13 1.75 -0.64
H 1.07 0.34 -2.18
H -0.60 -0.18 -1.94
H 2.00 -2.15 0.39

Rotational constants (GHz): 1.089, 0.625, 0.547

## c1ccc(OCOCc2ccco2)cc1, C12H12O3

27
c1ccc(OCOCc2ccco2)cc1
C -0.17 4.42 -1.04
C -0.71 4.14 0.21
C -0.95 2.83 0.60
C -0.63 1.79 -0.27
O -0.90 0.53 0.20
C -0.79 -0.55 -0.70
O 0.53 -0.85 -1.02
C 1.31 -1.27 0.10
C 0.84 -2.55 0.69
C 0.21 -2.84 1.86
C 0.00 -4.26 1.85
C 0.52 -4.71 0.69
O 1.04 -3.68 -0.04
C -0.07 2.05 -1.52
C 0.15 3.38 -1.89
H 0.01 5.45 -1.34
H -0.96 4.95 0.89
H -1.38 2.59 1.56
H -1.28 -0.31 -1.65
H -1.28 -1.38 -0.20
H 2.32 -1.38 -0.29
H 1.30 -0.50 0.87
H -0.08 -2.14 2.62
H -0.47 -4.86 2.61
H 0.60 -5.68 0.24
H 0.22 1.25 -2.18
H 0.59 3.58 -2.86

Rotational constants (GHz): 2.128, 0.255, 0.239

## C[C@H](Cc1ccc(C#N)cc1)OC(=O)C[SiH3], C12H15NO2Si

31
C[C@H](Cc1ccc(C#N)cc1)OC(=O)C[SiH3]
C -0.50 2.17 2.82
C -0.38 1.48 1.48
C -1.68 0.86 1.01
C -1.53 0.11 -0.28
C -1.14 0.77 -1.45
C -0.97 0.08 -2.64
C -1.20 -1.29 -2.68
C -1.02 -2.01 -3.91
N -0.88 -2.60 -4.90
C -1.60 -1.97 -1.53
C -1.76 -1.27 -0.34
O 0.57 0.39 1.58
C 1.85 0.69 1.30
O 2.24 1.81 1.06
C 2.70 -0.54 1.27
Si 2.69 -1.30 -0.46
H 0.46 2.59 3.11
H -0.83 1.47 3.58
H -1.22 2.98 2.75
H 0.00 2.17 0.73
H -2.41 1.66 0.90
H -2.05 0.18 1.79
H -0.96 1.84 -1.42
H -0.66 0.60 -3.53
H -1.78 -3.03 -1.57
H -2.07 -1.79 0.55
H 3.72 -0.27 1.53
H 2.31 -1.28 1.97
H 3.22 -0.32 -1.43
H 3.56 -2.50 -0.45
H 1.32 -1.68 -0.83

Rotational constants (GHz): 0.674, 0.323, 0.249